Fish of single atoms of Ca and F, Ca7F8, calculated

Start (Å):
F (6.84, -0.04, 0.06); Ca (4.68, 1.01, -0.00); F (2.48, 2.18, 0.02); Ca (0.43, 3.25, 0.06); F (-1.45, 2.18, -0.01); Ca (-3.31, 0.46, 0.06); F (-5.20, -1.01, 0.02); Ca (-6.78, -2.43, -0.01); F (-6.97, 0.08, -0.12); Ca (-6.73, 2.40, -0.05); F (-5.01, 1.03, -0.03); Ca (-1.54, -2.12, 0.04); F (0.33, -3.17, -0.01); Ca (2.44, -2.06, -0.09); F (4.61, -1.01, -0.09)

Relaxed: Ca7F8
Energy released: 908 kJ/mol, ±2%

* * *

Pair of linked rings of single atoms of Cl, Na and O, Na8Cl8O8

Start (Å):
O 4.79 0.03 -0.06
Na 3.87 2.39 -0.07
Cl 2.12 3.78 -0.01
O 0.07 4.58 0.10
Na -2.37 4.09 0.09
Cl -3.93 2.18 -0.07
O -4.35 0.01 -0.09
Na -3.97 -2.26 -0.04
Cl -2.33 -4.10 0.00
O 0.04 -4.52 -0.07
Na 2.19 -3.89 0.03
Cl 3.90 -2.26 -0.09
O 9.53 0.16 0.10
Na 8.68 0.00 2.41
Cl 6.86 0.04 3.79
O 4.71 0.08 4.44
Na 2.32 -0.03 3.98
Cl 0.74 0.01 2.23
O 0.21 -0.04 -0.04
Na 0.83 0.03 -2.26
Cl 2.42 0.07 -4.14
O 4.79 0.07 -4.59
Na 6.94 -0.04 -3.66
Cl 8.61 -0.05 -2.20

Relaxed: Na8Cl8O8
Energy released: 1419 kJ/mol, ±2%

Heated to 2200 K, 1.5 ps at each temperature: Na8Cl8O4, O2 and 2 O

* * *

Spider of single atoms of C and N, C19N20

Start (Å):
C 1.67 0.05 0.13
N 0.85 1.24 0.14
C -0.38 1.48 0.04
N -1.44 0.69 -0.05
C -1.49 -0.79 0.07
N -0.41 -1.54 0.04
N 0.96 -1.37 0.02
N 2.87 1.37 0.70
C 4.15 1.76 1.28
N 5.16 2.14 0.11
C 5.97 2.50 -1.16
N 1.03 2.91 0.76
N 1.65 4.07 1.31
C 2.08 5.21 0.08
N 2.44 6.07 -1.06
C -1.17 2.96 0.79
C -1.77 4.05 1.23
N -2.05 5.05 0.09
N -2.42 5.97 -1.08
C -2.91 1.27 0.70
C -4.00 1.60 1.39
N -5.11 2.06 0.08
N -6.06 2.47 -1.08
N -2.93 -1.32 0.69
C -4.21 -1.73 1.35
C -5.10 -2.18 0.01
C -5.87 -2.54 -1.15
N -1.19 -2.93 0.81
N -1.67 -4.21 1.30
C -2.00 -4.94 0.03
N -2.54 -6.09 -1.12
C 1.22 -2.93 0.82
N 1.72 -4.10 1.31
C 2.17 -5.17 0.14
N 2.48 -6.13 -0.96
C 2.86 -1.14 0.83
C 4.07 -1.64 1.27
N 5.03 -2.09 0.13
C 5.96 -2.52 -1.11

Relaxed: C13N8, 2 C2N2, 2 CN3 and N2
Energy released: 6540 kJ/mol, ±2%

Heated to 2200 K, 1.5 ps at each temperature: C9N2, C4N2, 2 C2N2, 5 N2 (nitrogen) and 2 CN

* * *

Tree of single atoms of H and Li, H4Li8

Start (Å):
Li 0.02 0.05 -0.01
Li -0.12 1.66 0.06
Li -0.12 3.35 -0.05
Li 0.02 5.07 0.03
Li 0.02 6.82 -0.00
Li 0.03 8.41 -0.10
H -3.63 3.72 0.03
H -1.75 2.96 -0.06
H 1.72 3.06 0.05
H 3.59 3.65 0.07
Li -2.42 6.61 0.06
Li 2.44 6.59 -0.01

Relaxed: H4Li8
Energy released: 1613 kJ/mol, ±2%

Heated to 2200 K, 1.5 ps at each temperature: H2Li5, HLi2 and HLi